## Reaction energies (computed, gas phase, 298.15 K, machine-learned potential, ±3 kJ/mol)

reaction: type | reaction enthalpy (kJ/mol) | Gibbs energy of reaction (kJ/mol)
- C(=NC1CCCC1)C1CCCN1 + C = C=NC1CCCC1 + CC1CCCN1: exchange of groups with methane | 35.5 | 26.1
- C(=NC1CCCC1)C1CCCN1 + ClCl = ClC1(C=NC2CCCC2)CCCN1 + Cl: chlorination of a saturated carbon | -150.4 | -149.4
- C(=NC1CCCC1)C1CCCN1 + ClCl = ClC1CCCC1N=CC1CCCN1 + Cl: chlorination of a saturated carbon | -133.6 | -130.3
- C(=NC1CCCC1)C1CCCN1 + [H][H] = C1CCC(NCC2CCCN2)C1: hydrogenation of the C=N bond | -80.3 | -41.8
- C(=NC1CCCNC1)c1n[nH]c2c1CCN2 + [H][H] = C1CNCC(NCc2n[nH]c3c2CCN3)C1: hydrogenation of the C=N bond | -67.5 | -29.8
- C(=NC1CCCNC1)c1n[nH]c2c1CCN2 + ClCl = ClC1CNc2[nH]nc(C=NC3CCCNC3)c21 + Cl: chlorination of a saturated carbon | -131.5 | -127.6
- C(=NC1CCCNC1)c1n[nH]c2c1CCN2 + ClCl = ClC1(N=Cc2n[nH]c3c2CCN3)CCCNC1 + Cl: chlorination of a saturated carbon | -147.9 | -143.3